Conformers (computed, isolated molecules, atoms numbered as in the SMILES, hydrogens last, ±0.4 kJ/mol):

**CS(=O)(=O)C(=O)/C=C/[C@@H](O)c1cccs1**

conformer	shape	relative energy (kJ/mol)
1	C1-S2-C5-O6 1°; S2-C5-C7-C8 1°; C7-C8-C9-O10 -4°; C8-C9-O10-H22 165°; C8-C9-C11-C12 127°	0.00
2	C1-S2-C5-O6 1°; S2-C5-C7-C8 -179°; C7-C8-C9-O10 -4°; C8-C9-O10-H22 167°; C8-C9-C11-C12 123°	2.73
3	C1-S2-C5-O6 0°; S2-C5-C7-C8 178°; C7-C8-C9-O10 -5°; C8-C9-O10-H22 166°; C8-C9-C11-C12 -67°	5.36
4	C1-S2-C5-O6 -1°; S2-C5-C7-C8 178°; C7-C8-C9-O10 -5°; C8-C9-O10-H22 96°; C8-C9-C11-C12 138°	5.52
5	C1-S2-C5-O6 -1°; S2-C5-C7-C8 178°; C7-C8-C9-O10 132°; C8-C9-O10-H22 169°; C8-C9-C11-C12 107°	7.39

**O=C[C@@H]1C[C@@H]2NCC[C@@H]2C[C@H]2CC[C@H]21**

conformer	shape	relative energy (kJ/mol)
1	O1-C2-C3-C4 131°	0.00
2	O1-C2-C3-C4 124°	2.31
3	O1-C2-C3-C4 -44°	4.27
4	O1-C2-C3-C4 126°	4.36
5	O1-C2-C3-C4 125°	4.40

**O=C[C@@H]1C[C@@H]2NCC[C@H]2C[C@@H]2CC[C@@H]21**

conformer	shape	relative energy (kJ/mol)
1	O1-C2-C3-C4 4°	0.00
2	O1-C2-C3-C4 -123°	4.38
3	O1-C2-C3-C4 133°	5.74
4	O1-C2-C3-C4 138°	22.70
5	O1-C2-C3-C4 7°	29.95

**O=C[C@@H]1C[C@@H]2NCC[C@H]2C[C@@H]2CC[C@H]21**

conformer	shape	relative energy (kJ/mol)
1	O1-C2-C3-C4 119°	0.00
2	O1-C2-C3-C4 -124°	3.13

**C1CC[C@@H]2C[C@@H]3SCSC[C@@H]3C[C@H]2C1**

conformer	shape	relative energy (kJ/mol)
1	differs in other angles	0.00
2	differs in other angles	16.11
3	differs in other angles	25.02
4	differs in other angles	27.23

**C1CC[C@@H]2C[C@H]3SCSC[C@@H]3C[C@H]2C1**

conformer	shape	relative energy (kJ/mol)
1	differs in other angles	0.00
2	differs in other angles	11.24
3	differs in other angles	24.15
4	differs in other angles	24.89